Electron affinities of radicals, computed (isolated molecules, 298.15 K, ±1.9 kJ/mol)

radical: anion, electron affinity (kJ/mol)
- CC1CCCC1C[O]: CC1CCCC1C[O-], 188
- CC1CCCC1[NH]: CC1CCCC1[NH-], 86
- CC1CCCC1[O]: CC1CCCC1[O-], 187
- CCC1CCC[C]1C(=O)O: CCC1CCC[C-]1C(=O)O, 149
- CCC1CCCC1C([O])=O: CCC1CCCC1C(=O)[O-], 329